# Conformers of CC(=O)[C@@H]1Cc2nn[nH]c2CC[C@@H]1S(N)(=O)=O (computed, gas phase, atoms numbered as in the SMILES, hydrogens last, ±0.1 kcal/mol)

conformer	shape	ΔE (kcal/mol)
1	C1-C2-C4-C5 -38°; C12-C13-S14-N15 -37°; C13-S14-N15-H30 -79°; hydrogen bond N15-H···O3 2.16 Å	0.00
2	C1-C2-C4-C5 -5°; C12-C13-S14-N15 68°; C13-S14-N15-H30 100°	2.10
3	C1-C2-C4-C5 -152°; C12-C13-S14-N15 162°; C13-S14-N15-H30 -134°	3.03